# Bonds broken and formed, calculated (gas phase, 298.15 K, bond dissociation enthalpies in kJ/mol, from a machine-learned potential, ±2 kJ/mol)

NN=Cc1cccs1 + chlorine (ClCl) → NN=CCl + 2-chlorothiophene (Clc1cccs1)
Broken: C-C in NN=Cc1cccs1 478.9, Cl-Cl in chlorine (ClCl) 242.0
Formed: C-Cl in NN=CCl 380.5, C-Cl in 2-chlorothiophene (Clc1cccs1) 409.4
ΔH = 720.9 - 789.9 = -69.0 kJ/mol